Computed positions (Å) and forces (eV/Å, ±0.009), one bond to hydrogen stretched or pressed. Atoms in the order of the SMILES, hydrogens last

molecule                       bond     relaxed length (Å)  length (Å)  force on H, away from its neighbour (eV/Å)  energy above the relaxed shape (eV)
OC[C@H]1C[C@@H]1/C=C/c1ccccc1  C7–H22   1.084               1.410       -4.644                                      1.021
CC(=O)OC=C=CP(C)C              C5–H14   1.078               1.402       -4.869                                      1.058
C(/C=C/[C@H]1CO1)=N/Oc1ccccc1  C4–H18   1.085               0.954       6.503                                       0.370
C/N=C/C=C\c1ccc(C)cc1          C8–H20   1.082               1.298       -4.136                                      0.548
CN(C)C(=N)CC(F)F               C6–H17   1.091               1.419       -4.448                                      0.987
CS(=O)(=O)/C=N/C(=O)CC(F)F     C10–H19  1.086               0.999       3.822                                       0.153
C/C(=C\C(F)(F)F)c1ccco1        C10–H18  1.076               0.947       6.861                                       0.388

# OC[C@H]1C[C@@H]1/C=C/c1ccccc1

27
positions, forces
O -3.142 2.703 0.748 0.006 -0.001 0.025
C -2.618 3.007 -0.535 0.031 0.012 0.016
C -1.639 1.975 -1.005 -0.010 -0.013 -0.041
C -0.570 2.357 -1.988 -0.009 0.044 -0.001
C -0.213 2.078 -0.544 -0.028 0.074 -0.003
C 0.590 0.887 -0.192 -0.490 -0.076 0.029
C 0.079 -0.299 0.160 -3.761 -0.298 0.185
C 0.831 -1.513 0.500 -0.427 -0.089 0.046
C 0.120 -2.650 0.893 0.039 -0.083 0.031
C 0.776 -3.827 1.235 -0.037 0.003 -0.005
C 2.162 -3.888 1.190 0.033 0.005 0.005
C 2.885 -2.763 0.798 -0.060 0.021 -0.005
C 2.228 -1.590 0.456 0.054 0.048 -0.022
H -2.398 2.531 1.330 -0.018 -0.001 -0.017
H -3.478 3.060 -1.200 -0.003 -0.005 -0.008
H -2.136 3.992 -0.534 -0.002 0.005 -0.007
H -2.045 0.978 -1.106 0.016 0.047 -0.011
H -0.279 1.616 -2.717 0.002 -0.012 -0.008
H -0.535 3.383 -2.327 0.012 -0.013 0.002
H 0.024 2.970 0.028 0.005 -0.020 -0.004
H 1.667 1.019 -0.233 -0.017 -0.077 0.019
H -1.323 -0.428 0.232 4.623 0.397 -0.206
H -0.961 -2.605 0.931 0.005 0.021 -0.009
H 0.203 -4.693 1.536 0.009 0.013 -0.002
H 2.677 -4.800 1.455 0.006 -0.006 0.000
H 3.964 -2.801 0.759 0.014 0.003 -0.005
H 2.808 -0.731 0.149 0.006 0.002 0.001

# CC(=O)OC=C=CP(C)C

21
positions, forces
C -3.255 -0.594 -2.326 0.015 0.026 0.001
C -1.779 -0.530 -2.568 -0.039 -0.092 -0.132
O -1.204 -0.935 -3.541 -0.143 -0.027 -0.042
O -1.156 0.051 -1.509 0.409 -0.056 -0.213
C 0.229 0.162 -1.598 1.799 -1.571 -3.300
C 0.893 0.764 -0.647 -0.051 -0.187 -0.363
C 1.616 1.297 0.303 0.074 0.018 0.064
P 2.369 0.358 1.673 -0.028 -0.001 -0.024
C 1.461 1.135 3.070 -0.009 -0.011 -0.001
C 1.446 -1.217 1.530 0.047 -0.007 -0.007
H -3.630 0.391 -2.061 0.003 -0.007 -0.001
H -3.748 -0.962 -3.218 -0.003 -0.005 -0.005
H -3.455 -1.262 -1.490 0.008 -0.003 0.006
H 0.805 -0.389 -2.751 -2.051 1.895 3.989
H 1.850 2.358 0.265 -0.011 0.003 0.011
H 1.744 0.632 3.994 -0.009 0.000 0.008
H 1.751 2.180 3.156 0.004 0.014 0.000
H 0.380 1.071 2.938 0.015 0.000 -0.001
H 1.787 -1.763 0.652 -0.014 0.008 0.012
H 0.371 -1.052 1.450 -0.018 0.008 0.000
H 1.658 -1.821 2.411 0.000 -0.004 0.000

# C(/C=C/[C@H]1CO1)=N/Oc1ccccc1

25
positions, forces
C -1.383 0.843 -0.460 0.038 -0.026 0.001
C -1.809 -0.216 0.435 -0.051 -0.009 0.023
C -3.088 -0.310 0.827 -0.064 0.093 -0.034
C -3.581 -1.343 1.746 -4.028 4.463 -1.813
C -4.723 -1.072 2.625 -0.044 -0.002 -0.042
O -4.886 -1.860 1.450 -0.121 -0.015 0.019
N -0.201 1.067 -0.910 0.012 0.009 -0.006
O 0.703 0.119 -0.427 -0.026 -0.009 0.010
C 1.994 0.351 -0.850 -0.001 0.025 -0.021
C 2.903 -0.643 -0.503 -0.007 -0.004 0.013
C 4.235 -0.503 -0.862 0.006 0.004 -0.012
C 4.660 0.618 -1.568 -0.016 0.013 -0.001
C 3.736 1.598 -1.908 0.021 -0.022 0.010
C 2.395 1.478 -1.553 -0.004 -0.010 0.008
H -2.118 1.552 -0.818 -0.012 0.007 0.000
H -1.070 -0.923 0.781 0.014 0.006 -0.003
H -3.827 0.396 0.463 0.014 0.005 -0.007
H -2.951 -2.005 2.020 4.263 -4.544 1.864
H -4.810 -1.613 3.558 0.010 -0.001 -0.004
H -5.191 -0.097 2.590 -0.013 0.014 0.000
H 2.554 -1.509 0.041 0.000 -0.002 0.003
H 4.941 -1.276 -0.593 0.007 -0.007 0.006
H 5.697 0.726 -1.849 0.003 -0.001 -0.003
H 4.056 2.473 -2.456 0.002 0.013 -0.007
H 1.677 2.237 -1.815 -0.002 0.000 -0.002

# C/N=C/C=C\c1ccc(C)cc1

25
positions, forces
C -1.856 3.967 -0.878 0.024 -0.008 -0.002
N -2.085 3.214 0.337 0.002 -0.023 0.022
C -1.591 2.039 0.386 -0.003 0.033 -0.031
C -1.806 1.198 1.555 0.017 -0.040 0.005
C -1.247 -0.006 1.777 -0.008 0.047 -0.008
C -0.227 -0.683 0.964 0.000 -0.072 -0.018
C 0.846 -0.008 0.378 0.183 0.219 -0.082
C 1.792 -0.692 -0.376 2.769 1.869 -1.450
C 1.705 -2.069 -0.564 0.271 0.062 -0.165
C 2.715 -2.807 -1.395 0.022 -0.035 0.001
C 0.647 -2.749 0.042 -0.028 0.084 0.048
C -0.296 -2.071 0.800 -0.036 -0.021 0.011
H -2.817 4.247 -1.308 -0.013 0.006 -0.003
H -1.276 3.416 -1.626 0.001 0.001 0.001
H -1.333 4.890 -0.629 -0.008 -0.003 -0.006
H -1.028 1.621 -0.455 -0.002 0.001 0.008
H -2.521 1.587 2.268 -0.004 0.003 0.005
H -1.587 -0.558 2.645 0.003 -0.002 0.004
H 0.961 1.056 0.541 -0.010 -0.036 0.008
H 2.785 -0.039 -0.899 -3.158 -2.087 1.666
H 3.602 -2.199 -1.566 -0.033 -0.002 0.012
H 3.023 -3.732 -0.909 -0.009 0.005 -0.003
H 2.298 -3.072 -2.368 -0.005 0.004 -0.002
H 0.568 -3.822 -0.073 0.009 -0.013 -0.018
H -1.105 -2.619 1.266 0.018 0.009 -0.006

# CN(C)C(=N)CC(F)F

19
positions, forces
C 2.150 0.110 0.896 0.004 -0.005 -0.018
N 1.046 0.188 -0.037 -0.003 0.001 -0.024
C 1.123 1.320 -0.943 0.013 0.030 -0.029
C -0.184 -0.260 0.406 -0.101 0.306 -0.087
N -0.430 -0.806 1.537 -0.047 -0.033 0.044
C -1.327 -0.131 -0.573 -1.189 3.305 0.197
C -2.454 -1.079 -0.259 -0.281 0.308 0.023
F -2.103 -2.344 -0.611 0.080 0.081 -0.025
F -3.532 -0.746 -1.028 0.007 -0.072 0.011
H 3.067 0.359 0.366 -0.007 0.001 0.003
H 2.038 0.801 1.739 -0.008 -0.004 0.008
H 2.247 -0.903 1.280 0.002 0.000 0.002
H 1.040 2.275 -0.412 -0.008 -0.020 -0.009
H 0.339 1.275 -1.691 0.003 0.001 0.017
H 2.080 1.298 -1.460 0.005 -0.007 0.016
H 0.383 -0.816 2.144 -0.006 -0.019 -0.022
H -1.847 1.189 -0.542 1.610 -4.145 -0.097
H -1.002 -0.340 -1.592 -0.087 0.276 -0.028
H -2.753 -1.085 0.783 0.015 -0.001 0.016

# CS(=O)(=O)/C=N/C(=O)CC(F)F

19
positions, forces
C 1.957 -1.097 -2.255 -0.020 0.034 0.018
S 1.912 -1.980 -0.735 0.018 0.005 -0.002
O 3.228 -2.036 -0.178 -0.005 -0.003 -0.005
O 1.142 -3.174 -0.904 -0.002 -0.007 -0.002
C 0.968 -0.931 0.348 -0.008 -0.028 0.042
N 0.419 0.122 -0.082 -0.006 0.016 -0.003
C -0.280 0.908 0.880 -0.020 -0.001 -0.041
O 0.227 1.270 1.909 0.002 0.017 0.031
C -1.658 1.308 0.424 -0.005 -0.054 -0.064
C -2.519 1.741 1.580 -1.479 -2.526 -2.187
F -3.688 2.238 1.103 -0.085 0.026 -0.052
F -2.823 0.659 2.342 -0.025 -0.092 0.034
H 2.453 -0.144 -2.099 -0.002 -0.010 -0.003
H 0.946 -0.965 -2.626 0.010 -0.005 0.003
H 2.537 -1.730 -2.922 0.011 -0.013 -0.013
H 0.924 -1.296 1.378 0.002 0.008 -0.028
H -1.550 2.134 -0.281 0.001 -0.008 0.006
H -2.141 0.487 -0.105 0.006 0.012 0.006
H -2.093 2.427 2.169 1.607 2.630 2.260

# C/C(=C\C(F)(F)F)c1ccco1

19
positions, forces
C 1.104 -1.476 0.092 0.017 -0.017 -0.022
C 0.490 -0.110 0.154 0.003 0.078 0.010
C 1.111 0.990 0.607 -0.020 -0.043 -0.018
C 2.512 1.004 1.120 -0.008 0.000 0.008
F 2.688 0.203 2.184 0.005 -0.002 -0.005
F 3.411 0.613 0.202 -0.002 0.003 0.005
F 2.856 2.239 1.501 0.007 -0.001 -0.003
C -0.878 -0.021 -0.324 0.065 0.000 0.029
C -1.724 -0.962 -0.831 0.015 0.050 0.018
C -2.947 -0.289 -1.130 5.556 2.687 2.589
C -2.752 1.007 -0.782 0.101 -0.057 0.024
O -1.501 1.191 -0.290 -0.003 0.004 -0.002
H 1.099 -1.841 -0.935 -0.002 0.006 0.010
H 0.520 -2.173 0.692 -0.010 -0.011 0.009
H 2.126 -1.484 0.454 0.002 0.003 0.004
H 0.610 1.945 0.623 -0.002 -0.002 0.001
H -1.501 -2.005 -0.972 -0.001 0.006 -0.001
H -3.738 -0.659 -1.496 -5.722 -2.703 -2.651
H -3.374 1.882 -0.820 0.000 -0.002 -0.002